Reaction energies, computed (isolated molecules, 298.15 K, ±3 kJ/mol)

| reaction | type | ΔH (kJ/mol) | Gibbs energy of reaction (kJ/mol) |
| --- | --- | --- | --- |
| CC(=O)N1CC2CCCCC2O1 + ClCl (chlorine) → CC(=O)N1CC2C(Cl)CCCC2O1 + Cl (hydrogen chloride) | chlorination of a saturated carbon | -132 | -130 |
| CC(=O)N1CC2CCCCC2O1 + C (methane) → CC (ethane) + O=CN1CC2CCCCC2O1 | exchange of groups with methane | 39 | 35 |
| CC(=O)N1CC2CCOC21 + C (methane) → CC (ethane) + O=CN1CC2CCOC21 | exchange of groups with methane | 40 | 39 |
| CC(=O)N1CC2CCOC21 + ClCl (chlorine) → CC(=O)N1CC2CCOC21Cl + Cl (hydrogen chloride) | chlorination of a saturated carbon | -132 | -129 |